Calculated conformers of C#C[C@@H]1CC[C@@H](C)C[C@@H]1C (isolated molecules, atoms numbered as in the SMILES, hydrogens last, from a machine-learned potential, ±0.4 kJ/mol)

conformer	shape	relative energy (kJ/mol)
1	C2 on C3 equatorial; C7 on C6 equatorial; C10 on C9 axial	0.0
2	C2 on C3 axial; C7 on C6 axial; C10 on C9 equatorial	0.8
3	differs in other angles	20.0
4	differs in other angles	22.2
5	differs in other angles	30.9